## Geometry, computed (gas phase, Å, at the energy minimum)

### FC[C@@H](Cl)c1ccc(F)cc1, C8H7ClF2

Rotational constants (GHz): 1.687, 0.528, 0.470

18
C8H7ClF2
F 1.324 -0.844 -2.348
C 2.013 0.069 -1.571
C 1.721 -0.224 -0.112
Cl 2.743 0.911 0.834
C 0.272 -0.091 0.248
C -0.440 -1.213 0.660
C -1.795 -1.128 0.964
C -2.416 0.100 0.846
F -3.722 0.197 1.139
C -1.739 1.238 0.441
C -0.388 1.134 0.143
H 3.075 -0.037 -1.778
H 1.680 1.071 -1.838
H 2.075 -1.222 0.133
H 0.065 -2.166 0.742
H -2.361 -1.989 1.283
H -2.266 2.178 0.370
H 0.159 2.018 -0.156

### C=Cc1cccc(NCC(=O)O)c1, C10H11NO2

Rotational constants (GHz): 1.446, 0.399, 0.315

24
C10H11NO2
C 3.287 -1.044 1.050
C 2.370 -1.975 0.771
C 0.980 -1.745 0.356
C 0.197 -2.844 0.010
C -1.124 -2.660 -0.394
C -1.671 -1.393 -0.455
C -0.897 -0.274 -0.108
N -1.484 0.983 -0.134
C -0.665 2.160 -0.140
C -1.479 3.329 -0.622
O -2.555 3.249 -1.152
O -0.841 4.491 -0.411
C 0.423 -0.461 0.294
H 4.286 -1.328 1.345
H 3.077 0.015 0.990
H 2.656 -3.018 0.843
H 0.620 -3.838 0.057
H -1.729 -3.514 -0.663
H -2.700 -1.252 -0.761
H -2.297 1.071 -0.724
H -0.277 2.396 0.852
H 0.203 2.076 -0.810
H -1.405 5.186 -0.774
H 1.023 0.390 0.579

### CC(=O)CSC[N+](=O)[O-], C4H7NO3S

Rotational constants (GHz): 2.182, 0.984, 0.816

16
C4H7NO3S
C 1.125 1.288 1.711
C -0.022 0.427 1.259
O -0.316 -0.610 1.804
C -0.770 0.956 0.045
S -1.891 -0.198 -0.758
C -0.820 -1.606 -1.014
N 0.283 -1.284 -1.971
O 1.214 -0.625 -1.520
O 0.182 -1.670 -3.121
H 1.939 1.176 0.993
H 0.843 2.340 1.726
H 1.460 0.969 2.693
H -0.053 1.362 -0.668
H -1.403 1.784 0.374
H -1.417 -2.388 -1.469
H -0.355 -1.921 -0.086

### CN(/C=C/c1cccs1)CCl, C8H10ClNS

Rotational constants (GHz): 1.915, 0.346, 0.321

21
C8H10ClNS
C 0.019 2.187 1.752
N 0.992 1.137 1.534
C 0.718 0.196 0.550
C -0.290 0.251 -0.336
C -0.496 -0.716 -1.398
C -1.555 -0.756 -2.270
C -1.487 -1.838 -3.189
C -0.375 -2.606 -3.007
S 0.596 -2.015 -1.721
C 1.672 0.674 2.672
Cl 0.606 -0.264 3.846
H -0.949 1.782 2.062
H -0.111 2.759 0.835
H 0.388 2.851 2.529
H 1.429 -0.621 0.522
H -1.020 1.048 -0.290
H -2.356 -0.032 -2.243
H -2.228 -2.036 -3.947
H -0.070 -3.481 -3.554
H 2.059 1.498 3.258
H 2.457 -0.020 2.397

### CN(/C=C\c1cccs1)CCl, C8H10ClNS

Rotational constants (GHz): 1.615, 0.416, 0.407

21
C8H10ClNS
C -1.188 -2.291 1.448
N -0.431 -1.224 0.814
C 0.026 -1.548 -0.482
C 0.406 -0.670 -1.424
C 0.350 0.782 -1.371
C -0.354 1.629 -0.546
C -0.174 2.997 -0.872
C 0.666 3.179 -1.935
S 1.233 1.688 -2.544
C 0.510 -0.596 1.657
Cl 1.872 -1.709 2.208
H -0.569 -3.173 1.638
H -2.021 -2.567 0.808
H -1.582 -1.932 2.397
H 0.069 -2.607 -0.709
H 0.793 -1.099 -2.339
H -0.994 1.272 0.246
H -0.646 3.811 -0.343
H 0.981 4.105 -2.384
H 0.041 -0.267 2.578
H 1.012 0.219 1.154

### C=C[C@@H](O)S/C=C/C1CC1, C8H12OS

Rotational constants (GHz): 1.783, 0.620, 0.538

22
C8H12OS
C -2.803 -1.196 0.091
C -2.872 0.113 0.320
C -2.164 0.806 1.438
O -1.565 -0.144 2.281
S -0.969 2.039 0.812
C 0.076 1.002 -0.141
C 1.394 1.197 -0.225
C 2.297 0.399 -1.086
C 3.050 -0.765 -0.491
C 1.949 -1.003 -1.488
H -3.335 -1.639 -0.737
H -2.223 -1.841 0.734
H -3.452 0.763 -0.322
H -2.876 1.432 1.985
H -0.951 0.326 2.850
H -0.422 0.227 -0.710
H 1.852 1.987 0.361
H 2.854 0.975 -1.814
H 2.839 -1.007 0.540
H 4.070 -0.924 -0.805
H 1.027 -1.421 -1.112
H 2.223 -1.324 -2.481